## Heats of reaction, calculated (isolated molecules, 298.15 K, from a machine-learned potential, ±0.6 kcal/mol)

| reaction | ΔH (kcal/mol) |
| --- | --- |
| ClC1CCCOC1 + chlorine, ClCl → ClC1CCCOC1Cl + hydrogen chloride, Cl | -32.3 |
| ClC1CCCOC1 + water, O → OC1CCCOC1 + hydrogen chloride, Cl | 5.2 |
| ClC1CCCOCNC1 + chlorine, ClCl → ClC1CCC(Cl)OCNC1 + hydrogen chloride, Cl | -32.1 |
| ClC1CCCOCNC1 → C1=CCNCOCC1 + hydrogen chloride, Cl | 15.1 |